Computed bond dissociation enthalpy by substituent (isolated molecules, 298.15 K, from a machine-learned potential, ±2 kJ/mol):

{"substituent": "H", "molecule": "CC(CO)c1ccc(F)cc1", "product": "C[C](CO)c1ccc(F)cc1 + [H]", "bond_dissociation_enthalpy_kj_per_mol": 373}
{"substituent": "trifluoromethoxy", "molecule": "OCC(COC(F)(F)F)c1ccc(F)cc1", "product": "OC[C](COC(F)(F)F)c1ccc(F)cc1 + [H]", "bond_dissociation_enthalpy_kj_per_mol": 378}
{"substituent": "propynyl", "molecule": "CC#CCC(CO)c1ccc(F)cc1", "product": "CC#CC[C](CO)c1ccc(F)cc1 + [H]", "bond_dissociation_enthalpy_kj_per_mol": 376}
{"substituent": "4-aminophenyl", "molecule": "Nc1ccc(CC(CO)c2ccc(F)cc2)cc1", "product": "Nc1ccc(C[C](CO)c2ccc(F)cc2)cc1 + [H]", "bond_dissociation_enthalpy_kj_per_mol": 378}
{"substituent": "aminomethyl", "molecule": "NCCC(CO)c1ccc(F)cc1", "product": "NCC[C](CO)c1ccc(F)cc1 + [H]", "bond_dissociation_enthalpy_kj_per_mol": 361}
{"substituent": "methoxy", "molecule": "COCC(CO)c1ccc(F)cc1", "product": "COC[C](CO)c1ccc(F)cc1 + [H]", "bond_dissociation_enthalpy_kj_per_mol": 376}
{"substituent": "isopropenyl", "molecule": "C=C(C)CC(CO)c1ccc(F)cc1", "product": "C=C(C)C[C](CO)c1ccc(F)cc1 + [H]", "bond_dissociation_enthalpy_kj_per_mol": 371}
{"substituent": "isopropyl", "molecule": "CC(C)CC(CO)c1ccc(F)cc1", "product": "CC(C)C[C](CO)c1ccc(F)cc1 + [H]", "bond_dissociation_enthalpy_kj_per_mol": 369}

{"substituent": "2-furyl", "molecule": "COCCSCc1ccco1", "product": "[CH2]COC + [S]Cc1ccco1", "bond_dissociation_enthalpy_kj_per_mol": 318}
{"substituent": "cyclobutyl", "molecule": "COCCSCC1CCC1", "product": "[CH2]COC + [S]CC1CCC1", "bond_dissociation_enthalpy_kj_per_mol": 308}
{"substituent": "trifluoromethyl", "molecule": "COCCSCC(F)(F)F", "product": "[CH2]COC + FC(F)(F)C[S]", "bond_dissociation_enthalpy_kj_per_mol": 319}
{"substituent": "acetoxy", "molecule": "COCCSCOC(C)=O", "product": "[CH2]COC + CC(=O)OC[S]", "bond_dissociation_enthalpy_kj_per_mol": 309}
{"substituent": "propynyl", "molecule": "CC#CCSCCOC", "product": "CC#CC[S] + [CH2]COC", "bond_dissociation_enthalpy_kj_per_mol": 317}
{"substituent": "methoxymethyl", "molecule": "COCCSCCOC", "product": "[CH2]COC + COCC[S]", "bond_dissociation_enthalpy_kj_per_mol": 306}
{"substituent": "H", "molecule": "COCCSC", "product": "[CH2]COC + C[S]", "bond_dissociation_enthalpy_kj_per_mol": 307}

{"substituent": "ethynyl", "molecule": "C#CCOC(=O)CON=O", "product": "C#CC[O] + O=[C]CON=O", "bond_dissociation_enthalpy_kj_per_mol": 418}
{"substituent": "carbamoyl", "molecule": "NC(=O)COC(=O)CON=O", "product": "NC(=O)C[O] + O=[C]CON=O", "bond_dissociation_enthalpy_kj_per_mol": 409}
{"substituent": "acetoxy", "molecule": "CC(=O)OCOC(=O)CON=O", "product": "CC(=O)OC[O] + O=[C]CON=O", "bond_dissociation_enthalpy_kj_per_mol": 403}
{"substituent": "aminomethyl", "molecule": "NCCOC(=O)CON=O", "product": "NCC[O] + O=[C]CON=O", "bond_dissociation_enthalpy_kj_per_mol": 419}
{"substituent": "ethyl", "molecule": "CCCOC(=O)CON=O", "product": "CCC[O] + O=[C]CON=O", "bond_dissociation_enthalpy_kj_per_mol": 420}
{"substituent": "H", "molecule": "COC(=O)CON=O", "product": "C[O] + O=[C]CON=O", "bond_dissociation_enthalpy_kj_per_mol": 420}
{"substituent": "carboxy", "molecule": "O=NOCC(=O)OCC(=O)O", "product": "O=[C]CON=O + [O]CC(=O)O", "bond_dissociation_enthalpy_kj_per_mol": 423}
{"substituent": "methoxy", "molecule": "COCOC(=O)CON=O", "product": "COC[O] + O=[C]CON=O", "bond_dissociation_enthalpy_kj_per_mol": 403}